Electron affinities of radicals (calculated, gas phase, 298.15 K, machine-learned potential, ±3 kJ/mol)

radical                                       anion                                         electron affinity (kJ/mol)
CN(c1ccc2n[nH]nc2c1)C1(C(Cl)OC(=O)O)CC[N]S1   CN(c1ccc2n[nH]nc2c1)C1(C(Cl)OC(=O)O)CC[N-]S1  140.4
COC(=O)[C]1CCC(SC)C1                          COC(=O)[C-]1CCC(SC)C1                         145.9
COC([O])(CF)CCF                               COC([O-])(CF)CCF                              292.2
CN(c1ccc2c(c1)=N[N]N=2)C1(C(Cl)OC(=O)O)CCNS1  CN(c1ccc2n[n-]nc2c1)C1(C(Cl)OC(=O)O)CCNS1     353.6
CN(c1ccc2n[nH]nc2c1)C1(C(Cl)OC([O])=O)CCNS1   CN(c1ccc2n[nH]nc2c1)C1(C(Cl)OC(=O)[O-])CCNS1  433.4